Calculated positions (Å), relaxed molecules. Atoms in the order of the SMILES, hydrogens last

# C=C[C@H](CF)S/C=C/c1ccccc1

Angles: C1–C2–C3 126°, C2–C3–C4 116°, C2–C3–S6 111°, C4–C3–S6 109°, C3–C4–F5 110°, C3–S6–C7 101°, S6–C7–C8 122°, C7–C8–C9 125°, C8–C9–C10 123°, C8–C9–C14 119°, C10–C9–C14 118°, C9–C10–C11 121°, C10–C11–C12 120°, C11–C12–C13 119°, C12–C13–C14 120°, C9–C14–C13 121°

C1: at (2.364, -1.170, 2.392)
C2: at (3.044, -1.012, 1.256)
C3: at (3.250, 0.284, 0.537)
C4: at (2.753, 1.521, 1.254)
F5: at (3.427, 1.682, 2.457)
S6: at (2.494, 0.227, -1.125)
C7: at (0.823, -0.075, -0.711)
C8: at (-0.191, 0.408, -1.444)
C9: at (-1.608, 0.098, -1.240)
C10: at (-2.052, -0.902, -0.365)
C11: at (-3.407, -1.138, -0.190)
C12: at (-4.350, -0.390, -0.891)
C13: at (-3.923, 0.596, -1.771)
C14: at (-2.565, 0.836, -1.943)
H15: at (2.252, -2.150, 2.831)
H16: at (1.930, -0.336, 2.925)
H17: at (3.478, -1.876, 0.768)
H18: at (4.312, 0.409, 0.314)
H19: at (1.687, 1.448, 1.470)
H20: at (2.935, 2.405, 0.646)
H21: at (0.663, -0.734, 0.133)
H22: at (0.034, 1.091, -2.256)
H23: at (-1.335, -1.509, 0.171)
H24: at (-3.730, -1.915, 0.489)
H25: at (-5.404, -0.582, -0.756)
H26: at (-4.645, 1.179, -2.325)
H27: at (-2.236, 1.607, -2.628)

# CO[C@H]1NC(=O)[C@H]1C=O

Angles: C1–O2–C3 112°, O2–C3–N4 116°, O2–C3–C7 113°, N4–C3–C7 88°, C3–N4–C5 95°, N4–C5–O6 133°, N4–C5–C7 92°, O6–C5–C7 135°, C3–C7–C5 85°, C3–C7–C8 115°, C5–C7–C8 115°, C7–C8–O9 123°

C1: at (-0.853, -1.089, 1.916)
O2: at (-0.333, -1.024, 0.602)
C3: at (-0.555, 0.210, 0.009)
N4: at (0.295, 1.303, 0.484)
C5: at (0.873, 1.540, -0.739)
O6: at (1.630, 2.377, -1.136)
C7: at (0.125, 0.342, -1.374)
C8: at (1.007, -0.810, -1.775)
O9: at (0.960, -1.317, -2.867)
H10: at (-0.685, -2.098, 2.276)
H11: at (-0.339, -0.384, 2.574)
H12: at (-1.924, -0.873, 1.921)
H13: at (-1.620, 0.459, 0.026)
H14: at (0.229, 1.907, 1.286)
H15: at (-0.530, 0.619, -2.194)
H16: at (1.717, -1.159, -1.011)

# O=C(OCCCl)OCc1cccs1

Angles: O1–C2–O3 126°, O1–C2–O7 126°, O3–C2–O7 108°, C2–O3–C4 115°, O3–C4–C5 110°, C4–C5–Cl6 109°, C2–O7–C8 114°, O7–C8–C9 112°, C8–C9–C10 128°, C8–C9–S13 121°, C10–C9–S13 111°, C9–C10–C11 113°, C10–C11–C12 112°, C11–C12–S13 112°, C9–S13–C12 92°

O1: at (0.408, -1.169, 0.216)
C2: at (-0.468, -0.777, -0.511)
O3: at (-1.745, -1.167, -0.476)
C4: at (-2.046, -2.129, 0.544)
C5: at (-1.675, -3.515, 0.066)
Cl6: at (-2.146, -4.693, 1.316)
O7: at (-0.338, 0.108, -1.494)
C8: at (0.982, 0.689, -1.603)
C9: at (1.178, 1.808, -0.642)
C10: at (1.704, 1.747, 0.620)
C11: at (1.715, 3.008, 1.272)
C12: at (1.193, 4.001, 0.492)
S13: at (0.691, 3.410, -1.030)
H14: at (-3.118, -2.051, 0.703)
H15: at (-1.513, -1.882, 1.458)
H16: at (-0.604, -3.602, -0.084)
H17: at (-2.208, -3.769, -0.845)
H18: at (1.723, -0.088, -1.430)
H19: at (1.036, 1.028, -2.633)
H20: at (2.055, 0.825, 1.057)
H21: at (2.092, 3.171, 2.269)
H22: at (1.083, 5.045, 0.730)

# CSC(=O)CCC(=O)CC(C)=O

Angles: C1–S2–C3 99°, S2–C3–O4 123°, S2–C3–C5 114°, O4–C3–C5 123°, C3–C5–C6 111°, C5–C6–C7 112°, C6–C7–O8 123°, C6–C7–C9 116°, O8–C7–C9 121°, C7–C9–C10 107°, C9–C10–C11 116°, C9–C10–O12 121°, C11–C10–O12 123°

C1: at (-3.288, -2.790, 1.705)
S2: at (-3.075, -1.005, 1.687)
C3: at (-1.314, -0.948, 1.597)
O4: at (-0.626, -1.941, 1.555)
C5: at (-0.748, 0.456, 1.621)
C6: at (0.651, 0.496, 1.041)
C7: at (0.665, 0.195, -0.435)
O8: at (-0.343, -0.020, -1.068)
C9: at (2.023, 0.257, -1.118)
C10: at (2.170, 1.673, -1.663)
C11: at (1.632, 1.908, -3.045)
O12: at (2.650, 2.549, -0.980)
H13: at (-2.892, -3.216, 0.789)
H14: at (-4.356, -2.975, 1.774)
H15: at (-2.777, -3.218, 2.561)
H16: at (-1.420, 1.122, 1.081)
H17: at (-0.735, 0.779, 2.664)
H18: at (1.120, 1.473, 1.183)
H19: at (1.295, -0.233, 1.536)
H20: at (2.824, 0.075, -0.408)
H21: at (2.032, -0.473, -1.924)
H22: at (2.239, 1.356, -3.764)
H23: at (0.618, 1.512, -3.111)
H24: at (1.651, 2.967, -3.281)

# O=C(O)[C@H]1CO[C@@H](O[N+](=O)[O-])C1

Angles: O1–C2–O3 123°, O1–C2–C4 126°, O3–C2–C4 111°, C2–C4–C5 112°, C2–C4–C12 114°, C5–C4–C12 103°, C4–C5–O6 104°, C5–O6–C7 107°, O6–C7–O8 111°, O6–C7–C12 108°, O8–C7–C12 105°, C7–O8–N9 113°, O8–N9–O10 112°, O8–N9–O11 118°, O10–N9–O11 130°, C4–C12–C7 104°

O1: at (-2.086, 0.323, 1.937)
C2: at (-2.009, -0.485, 1.050)
O3: at (-3.091, -1.067, 0.493)
C4: at (-0.748, -0.966, 0.385)
C5: at (-0.640, -0.453, -1.058)
O6: at (0.763, -0.458, -1.315)
C7: at (1.389, -0.004, -0.162)
O8: at (1.383, 1.437, -0.114)
N9: at (2.284, 2.032, -1.034)
O10: at (2.109, 3.211, -1.143)
O11: at (3.100, 1.322, -1.559)
C12: at (0.537, -0.441, 1.031)
H13: at (-3.863, -0.699, 0.941)
H14: at (-0.769, -2.054, 0.367)
H15: at (-1.036, 0.562, -1.144)
H16: at (-1.117, -1.094, -1.791)
H17: at (2.415, -0.352, -0.171)
H18: at (1.047, -1.212, 1.600)
H19: at (0.329, 0.398, 1.688)

# N#CC/C=C\CC(=O)O

Angles: N1–C2–C3 179°, C2–C3–C4 114°, C3–C4–C5 128°, C4–C5–C6 128°, C5–C6–C7 115°, C6–C7–O8 127°, C6–C7–O9 111°, O8–C7–O9 123°

N1: at (0.839, 2.508, -0.266)
C2: at (0.522, 1.801, 0.592)
C3: at (0.135, 0.891, 1.670)
C4: at (0.612, -0.527, 1.476)
C5: at (0.716, -1.212, 0.336)
C6: at (0.395, -0.742, -1.053)
C7: at (-1.026, -0.279, -1.246)
O8: at (-1.838, -0.077, -0.382)
O9: at (-1.292, -0.093, -2.551)
H10: at (-0.953, 0.907, 1.749)
H11: at (0.543, 1.290, 2.597)
H12: at (0.870, -1.040, 2.393)
H13: at (1.068, -2.232, 0.416)
H14: at (0.581, -1.533, -1.776)
H15: at (1.026, 0.098, -1.351)
H16: at (-2.197, 0.242, -2.602)

# N#Cc1ccc(C[C@H](O)[C@H](O)[C@H]2CO2)cc1

Angles: N1–C2–C3 180°, C2–C3–C4 120°, C2–C3–C16 120°, C4–C3–C16 120°, C3–C4–C5 120°, C4–C5–C6 121°, C5–C6–C7 121°, C5–C6–C15 119°, C7–C6–C15 120°, C6–C7–C8 113°, C7–C8–O9 108°, C7–C8–C10 113°, O9–C8–C10 110°, C8–C10–O11 106°, C8–C10–C12 114°, O11–C10–C12 110°, C10–C12–C13 122°, C10–C12–O14 114°, C13–C12–O14 60°, C12–C13–O14 59°, C12–O14–C13 61°, C6–C15–C16 121°, C3–C16–C15 120°

N1: at (-3.975, 3.933, -3.531)
C2: at (-3.362, 3.259, -2.817)
C3: at (-2.604, 2.425, -1.929)
C4: at (-2.239, 1.135, -2.323)
C5: at (-1.512, 0.330, -1.459)
C6: at (-1.136, 0.796, -0.197)
C7: at (-0.322, -0.066, 0.728)
C8: at (1.139, -0.150, 0.312)
O9: at (1.208, -0.914, -0.877)
C10: at (2.021, -0.768, 1.392)
O11: at (3.313, -0.877, 0.830)
C12: at (1.540, -2.116, 1.876)
C13: at (1.867, -3.349, 1.174)
O14: at (2.585, -2.968, 2.360)
C15: at (-1.507, 2.086, 0.183)
C16: at (-2.237, 2.901, -0.671)
H17: at (-2.528, 0.774, -3.299)
H18: at (-1.218, -0.662, -1.766)
H19: at (-0.378, 0.340, 1.741)
H20: at (-0.731, -1.077, 0.749)
H21: at (1.520, 0.860, 0.127)
H22: at (2.145, -1.023, -1.069)
H23: at (2.042, -0.085, 2.250)
H24: at (3.787, -1.528, 1.362)
H25: at (0.661, -2.101, 2.510)
H26: at (1.229, -4.214, 1.295)
H27: at (2.443, -3.297, 0.260)
H28: at (-1.226, 2.456, 1.160)
H29: at (-2.525, 3.898, -0.371)

# OCc1ccc(-c2ccncc2)o1

Angles: O1–C2–C3 113°, C2–C3–C4 134°, C2–C3–O13 116°, C4–C3–O13 110°, C3–C4–C5 106°, C4–C5–C6 106°, C5–C6–C7 133°, C5–C6–O13 110°, C7–C6–O13 117°, C6–C7–C8 121°, C6–C7–C12 122°, C8–C7–C12 117°, C7–C8–C9 119°, C8–C9–N10 124°, C9–N10–C11 116°, N10–C11–C12 124°, C7–C12–C11 119°, C3–O13–C6 107°

O1: at (0.526, 1.302, 3.772)
C2: at (1.377, 1.738, 2.722)
C3: at (1.415, 0.793, 1.579)
C4: at (2.350, -0.060, 1.089)
C5: at (1.751, -0.718, -0.027)
C6: at (0.485, -0.223, -0.134)
C7: at (-0.609, -0.489, -1.052)
C8: at (-0.499, -1.476, -2.032)
C9: at (-1.568, -1.698, -2.886)
N10: at (-2.721, -1.022, -2.834)
C11: at (-2.816, -0.080, -1.894)
C12: at (-1.806, 0.224, -0.990)
O13: at (0.271, 0.707, 0.842)
H14: at (-0.355, 1.186, 3.408)
H15: at (1.077, 2.729, 2.371)
H16: at (2.374, 1.813, 3.147)
H17: at (3.343, -0.202, 1.479)
H18: at (2.200, -1.457, -0.665)
H19: at (0.400, -2.066, -2.130)
H20: at (-1.498, -2.461, -3.651)
H21: at (-3.751, 0.462, -1.859)
H22: at (-1.947, 1.001, -0.254)